## Computed enthalpies of isomers (gas phase, 298.15 K)

### C11H10F3N5O2 (±0.9 kcal/mol)

isomer: ΔH relative to the lowest isomer listed (kcal/mol)
O=C(Oc1[nH]nc2c1CCCC2)c1n[nH]nc1C(F)(F)F: 0.0
O=C(CCCCc1ccnnn1)c1nonc1C(F)(F)F: 75.6

### C6H10F3N (±0.2 kcal/mol)

N[C@@H]1CCC[C@@H]1C(F)(F)F: 1.8
N[C@@H]1CCC[C@H]1C(F)(F)F: 0.0

### C8H11ClO2 (±0.2 kcal/mol)

C=C(C)/C=C/C(=O)OCCCl: 0.0
C=C(C)/C=C\C(=O)OCCCl: 6.6

### C15H17F3N2O4 (±1 kcal/mol)

CO[C@@]1(C(=O)Oc2cccc(OC(F)(F)F)c2)C[C@H]2NCC[C@H]2N1: 0.0
NC(=O)c1ccccc1[C@@H](C[N+](=O)[O-])C1(C(F)(F)F)CCOCC1: 37.7

### C13H12S (±0.6 kcal/mol)

Cc1ccc(-c2ccc(S)cc2)cc1: 0.0
CSc1ccc(-c2ccccc2)cc1: 4.6

### C9H8ClNO3S (±0.7 kcal/mol)

O=[N+]([O-])COC(=S)Cc1ccc(Cl)cc1: 0.9
O=[N+]([O-])c1ccc(CC(=S)OCCl)cc1: 0.0
O=[N+]([O-])c1ccc(COC(=S)CCl)cc1: 1.6